Reaction enthalpies from bond strengths, calculated (isolated molecules, 298.15 K, bond dissociation enthalpies in kcal/mol, machine-learned potential, ±0.5 kcal/mol)

CP(C)C1CCCNC1 + O → OC1CCCNC1 + CPC: ΔH 11.8 kcal/mol
  broken: C-P in CP(C)C1CCCNC1 71.8, O-H in O 118.6
  formed: C-O in OC1CCCNC1 98.5, P-H in CPC 80.1